## Reaction enthalpies from bond strengths (calculated, isolated molecules, 298.15 K, bond dissociation enthalpies in kcal/mol, ±0.5 kcal/mol)

COCOCOC(C)=O + hydrogen sulfide, S → CC(=O)OCS + COCO: ΔH -1.4 kcal/mol
  broken: C-O in COCOCOC(C)=O 87.3, S-H in hydrogen sulfide, S 90.9
  formed: C-S in CC(=O)OCS 74.6, O-H in COCO 105.0